Computed geometry (isolated molecules, Å, at the energy minimum):

26
C9H14O3
H -1.37 1.16 3.56
H -0.51 2.59 -4.23
C 0.38 -3.39 -0.71
H -0.67 3.37 -2.64
O -0.61 1.65 -0.69
H 0.50 -4.30 -1.25
H 0.84 -1.99 2.47
C -1.33 0.42 2.77
O -0.13 -0.31 2.96
H -0.92 -2.09 2.28
H 2.31 0.85 -1.20
H 1.16 0.69 1.07
C 0.24 -2.35 -0.11
O 0.32 1.55 -2.73
C 1.27 -0.16 0.41
C 0.10 -1.11 0.65
H -1.69 1.98 -3.04
H 2.20 -0.68 0.68
C 1.38 0.31 -1.03
H -2.20 -0.24 2.85
C -0.04 -1.45 2.14
C -0.71 2.43 -3.18
H -1.35 0.93 1.80
H 1.39 -0.53 -1.73
H -0.82 -0.61 0.32
C 0.25 1.23 -1.43

Structure: C#C[C@H](CCC(=O)OC)COC

21
C9H11F
C -1.65 -2.26 0.63
H -1.21 1.08 1.64
C 2.03 0.48 -0.46
C -1.48 -0.67 -1.27
C 0.39 2.00 0.65
F 1.45 2.58 -1.36
H -2.28 -1.26 -1.70
H 2.46 2.41 0.35
H -1.34 -2.63 1.59
H 1.66 -1.57 -0.30
C 1.33 -0.57 -0.05
H 2.92 0.35 -1.06
H -1.82 0.37 -1.19
C 0.07 -0.48 0.77
C -1.07 -1.20 0.07
H 0.06 3.00 0.89
H -0.64 -0.66 -1.96
H -2.46 -2.79 0.13
C 1.64 1.89 -0.15
H 0.24 -1.00 1.72
C -0.31 0.94 1.06

Structure: C=C(C)[C@@H]1C=C[C@H](F)C=C1

21
C9H11F
H -0.94 -1.12 2.74
H 2.32 2.07 -0.31
C 0.32 1.42 -0.17
F 2.82 0.47 -2.35
H -3.07 -0.27 2.08
C 2.14 0.07 -1.19
C -0.20 -0.77 -1.23
H -0.92 -1.52 -1.53
C -0.73 0.38 -0.42
C -2.63 0.07 1.15
H -1.54 0.84 -0.98
H 1.41 -1.75 -2.17
H 0.05 -1.68 1.38
C -1.33 -0.11 0.89
H -0.01 2.32 0.34
C 1.08 -0.91 -1.58
H -3.28 0.58 0.45
C 1.60 1.28 -0.51
C -0.41 -0.81 1.84
H 0.41 -0.14 2.14
H 2.90 -0.41 -0.57

Structure: C=C(C)[C@@H]1C=C[C@@H](F)C=C1

31
C13H15NO2
H 2.32 -0.42 3.03
C -2.71 2.84 -0.81
C -4.80 1.98 -1.63
H 3.12 -1.99 3.08
C 1.31 -0.65 0.51
H 2.53 -2.87 -0.50
C -4.08 2.98 -1.00
H -4.70 0.05 -2.59
O 0.07 -1.12 0.77
H -4.58 3.87 -0.64
H 4.59 -1.30 1.17
H 2.02 1.07 -0.64
C 2.42 -2.86 0.58
C 3.76 -0.75 0.73
H 3.24 -3.43 1.02
O -0.69 1.65 -1.14
C -2.08 1.70 -1.27
H 3.90 -0.74 -0.36
N -0.88 -0.29 0.16
H -5.87 2.08 -1.77
C -0.17 0.63 -0.44
C 1.23 0.46 -0.26
C -4.15 0.84 -2.09
H 1.36 -1.90 2.93
H -2.26 -0.19 -2.26
C -2.78 0.69 -1.92
H -2.13 3.61 -0.32
H 1.48 -3.35 0.83
H 3.80 0.28 1.09
C 2.30 -1.43 2.64
C 2.45 -1.42 1.11

Structure: CC(C)(C)c1cc(Oc2ccccc2)no1

32
C13H16O3
C -1.64 -2.70 1.08
H -0.13 -0.55 -1.97
C -0.28 1.95 -0.81
H -1.14 -4.26 2.46
H 1.24 -4.34 1.76
C -2.45 2.13 -1.64
C -0.77 -3.60 1.69
H -2.14 2.09 -2.68
C 1.58 2.17 0.79
H 2.29 -0.20 -0.14
H -1.84 -1.13 -0.38
O -0.36 3.19 1.76
C 0.17 -1.88 -0.32
H 2.06 -2.84 -0.01
O -1.52 1.43 -0.81
C 1.02 -2.79 0.30
O 0.04 2.89 -1.49
H -2.53 3.16 -1.32
H 2.16 2.75 0.06
H -2.68 -2.65 1.37
H 2.31 1.64 1.42
C 0.85 3.15 1.66
H 1.48 3.87 2.21
C -1.17 -1.84 0.08
C 0.56 -3.64 1.29
H 0.08 0.63 0.81
C 1.50 0.22 -0.77
H 1.98 0.78 -1.57
H -3.40 1.61 -1.50
H 1.35 -1.49 -2.05
C 0.67 1.19 0.08
C 0.70 -0.94 -1.37

Structure: COC(=O)[C@H](CC=O)CCc1ccccc1

36
C14H14N4O3S
H 0.59 2.03 -1.36
H 2.87 -2.55 -0.22
H 3.31 0.33 -0.76
H -0.87 0.19 -2.37
C -2.46 -1.88 1.40
C -2.53 -0.99 0.32
C -0.24 -1.40 -0.24
H -1.82 2.44 -1.87
H -0.17 0.33 3.48
H -3.47 -0.48 0.13
H -2.26 1.90 -0.24
C -1.28 -2.54 1.69
O -0.54 1.27 1.67
O -0.24 4.37 -1.40
H 1.43 -3.41 1.64
N 1.49 0.60 2.19
C 0.26 0.68 2.57
N 1.08 -2.81 0.92
C 3.32 -0.14 -1.74
C 1.83 -2.28 -0.10
C 0.32 1.56 0.67
C -0.19 -2.29 0.86
C -0.16 2.20 -0.58
H 3.71 0.55 -2.49
S 1.62 -0.50 -2.24
N -0.20 3.70 -0.38
H -2.59 0.20 -2.04
H 3.93 -1.04 -1.74
H -3.33 -2.06 2.01
C -1.45 -0.72 -0.50
O -0.21 4.13 0.76
C -1.54 1.77 -1.06
H -1.20 -3.23 2.52
C 1.07 -1.42 -0.84
N 1.53 1.19 0.92
C -1.61 0.32 -1.58

Structure: CSc1c[nH]c2cccc(CC[C@H](c3nnco3)[N+](=O)[O-])c12